## Geometry and vibrations (calculated, gas phase, Å, at the energy minimum)

### COC(CC=O)(CC(=O)O)OC, C7H12O5

Vibrational wavenumbers, cm⁻¹: 24, 44, 87, 100, 115, 130, 141, 186, 211, 232, 269, 298, 305, 387, 390, 419, 518, 544, 603, 654, 701, 705, 736, 836, 888, 920, 950, 978, 1074, 1098, 1103, 1142, 1183, 1185, 1190, 1212, 1225, 1236, 1269, 1309, 1346, 1386, 1420, 1426, 1450, 1468, 1472, 1478, 1507, 1512, 1521, 1526, 1787, 1811, 2926, 3029, 3032, 3051, 3090, 3100, 3103, 3114, 3146, 3147, 3157, 3766
Zero-point energy: 5.292 eV
Entropy at 298.15 K (vibrations below 60 cm^-1 counted as 60): 480.7 J/(mol K)
Rotational constants (GHz): 1.028, 0.827, 0.661

24
C7H12O5
H -2.411 -0.459 1.497
C -0.234 2.291 -1.034
H 1.908 -0.505 2.964
H -0.425 3.322 -0.751
H 0.012 -1.326 1.633
H 1.854 -0.004 -0.840
H -3.328 -0.044 0.040
O 1.040 -2.595 -0.090
O 0.010 1.589 0.174
H 0.478 -0.010 -1.964
H -1.104 1.892 -1.556
H 0.869 -3.301 -2.226
O 0.787 -2.341 -2.295
C 0.287 -0.280 1.507
H -2.341 1.196 0.843
H 0.633 2.263 -1.694
C 1.723 -0.146 1.936
H -0.301 0.305 2.218
C 0.841 -0.366 -1.005
C 0.888 -1.867 -1.038
O -1.351 -0.242 -0.283
O 2.631 0.300 1.280
C -0.059 0.187 0.099
C -2.406 0.139 0.584

### CP(C)COCOCO, C5H13O3P

Vibrational wavenumbers, cm⁻¹: 24, 42, 62, 124, 161, 179, 189, 202, 252, 254, 267, 356, 377, 413, 593, 614, 684, 729, 767, 786, 842, 911, 944, 956, 970, 988, 1036, 1065, 1121, 1152, 1196, 1257, 1293, 1313, 1321, 1331, 1360, 1398, 1424, 1454, 1464, 1473, 1474, 1485, 1489, 1522, 1535, 2997, 3035, 3037, 3048, 3059, 3065, 3121, 3124, 3125, 3126, 3130, 3133, 3836
Zero-point energy: 5.064 eV
Entropy at 298.15 K (vibrations below 60 cm^-1 counted as 60): 452.5 J/(mol K)
Rotational constants (GHz): 2.750, 0.611, 0.575

22
C5H13O3P
H -1.378 1.004 -1.576
C 0.332 1.676 1.722
H -2.672 1.830 2.209
C -0.594 0.931 -0.813
C 2.108 -1.556 -0.766
H 0.332 0.605 1.920
O 2.134 -2.943 -0.582
H 0.352 1.219 -1.279
H 2.437 -3.342 -1.400
C -2.412 1.308 1.288
O -0.521 -0.402 -0.323
C -0.161 -1.323 -1.309
H -2.199 0.264 1.510
O 1.170 -1.162 -1.738
H -0.307 -2.308 -0.871
H 1.860 -1.129 0.205
H 3.064 -1.175 -1.120
H -0.770 -1.195 -2.206
P -0.972 2.144 0.518
H 1.307 1.974 1.340
H -3.269 1.366 0.618
H 0.160 2.214 2.653

### CCc1ccc2c(c1C(C)C)CCC2, C14H20

Vibrational wavenumbers, cm⁻¹: 58, 74, 104, 121, 163, 185, 199, 216, 231, 247, 260, 282, 317, 341, 388, 416, 468, 536, 541, 558, 593, 607, 661, 743, 774, 797, 832, 856, 890, 894, 910, 930, 939, 961, 967, 975, 1004, 1028, 1061, 1084, 1090, 1116, 1144, 1155, 1165, 1173, 1203, 1234, 1251, 1261, 1267, 1278, 1309, 1326, 1347, 1350, 1359, 1363, 1390, 1400, 1412, 1419, 1463, 1485, 1489, 1494, 1498, 1502, 1504, 1506, 1510, 1511, 1519, 1522, 1630, 1644, 3022, 3025, 3033, 3034, 3038, 3046, 3049, 3079, 3087, 3092, 3104, 3106, 3108, 3112, 3112, 3116, 3121, 3137, 3163, 3185
Zero-point energy: 8.324 eV
Entropy at 298.15 K (vibrations below 60 cm^-1 counted as 60): 482.1 J/(mol K)
Rotational constants (GHz): 0.946, 0.601, 0.419

34
C14H20
C 1.204 2.563 0.292
C 1.067 -3.047 -1.119
C 1.251 -1.587 -0.797
C 0.025 0.294 0.157
H 3.261 -1.203 -1.464
C 0.555 3.432 -0.785
C 0.099 -1.055 -0.212
H -3.310 1.226 0.457
H -0.493 3.166 -0.928
H 0.269 -3.700 0.770
H 0.728 2.748 1.256
C -0.944 -2.151 -0.106
H 0.606 4.488 -0.524
H -1.531 -2.117 0.809
H 1.963 -3.640 -0.936
C 2.364 -0.794 -1.019
C 1.167 1.094 -0.056
H 1.062 3.290 -1.739
H -1.483 -0.647 2.334
H 2.247 2.861 0.406
H -0.683 -4.281 -0.597
C -0.111 -3.436 -0.218
C -2.500 0.635 0.030
H -2.193 0.914 2.743
C 2.308 0.540 -0.639
H -0.442 0.683 2.831
C -1.339 0.431 2.266
H 0.803 -3.167 -2.174
C -1.210 0.886 0.811
H -1.078 1.966 0.833
H -1.645 -2.078 -0.943
H 3.174 1.174 -0.786
H -2.384 0.921 -1.016
H -2.803 -0.409 0.062

### NS(=O)(=O)c1cc(CO)cc(COc2cccc3ccccc23)c1, C18H17NO4S

Vibrational wavenumbers, cm⁻¹: 11, 12, 18, 22, 37, 88, 108, 113, 145, 160, 175, 179, 186, 221, 249, 284, 291, 306, 318, 334, 374, 396, 415, 427, 458, 471, 476, 488, 499, 512, 538, 560, 571, 581, 602, 632, 642, 654, 676, 720, 726, 741, 785, 801, 804, 848, 869, 874, 890, 897, 914, 930, 945, 967, 973, 982, 990, 1001, 1013, 1025, 1041, 1047, 1078, 1092, 1094, 1129, 1137, 1162, 1176, 1182, 1192, 1201, 1204, 1234, 1259, 1276, 1286, 1295, 1316, 1340, 1370, 1378, 1398, 1415, 1418, 1422, 1437, 1476, 1480, 1482, 1498, 1510, 1514, 1551, 1589, 1628, 1638, 1640, 1655, 1677, 3031, 3037, 3101, 3102, 3175, 3176, 3182, 3187, 3188, 3199, 3202, 3205, 3217, 3220, 3538, 3654, 3830
Zero-point energy: 8.746 eV
Entropy at 298.15 K (vibrations below 60 cm^-1 counted as 60): 630.6 J/(mol K)
Rotational constants (GHz): 0.434, 0.111, 0.104

41
C18H17NO4S
H 1.853 -1.481 -1.699
C -0.917 2.047 -3.144
S 1.310 -3.824 2.917
C 0.373 -2.857 1.779
H -1.291 -2.652 3.115
H -2.347 0.384 2.725
C 1.389 3.377 -0.514
H 2.092 0.076 -0.245
C -1.065 -1.318 0.007
H 0.434 -2.218 -2.445
H -3.648 -1.934 1.833
O 0.282 -0.244 -2.246
H 1.658 4.332 -0.084
H -2.255 3.165 -4.366
H -1.619 -0.698 -0.688
H -1.177 1.094 -3.579
C -2.970 -1.103 1.642
O -2.938 -0.362 2.852
C -1.163 4.446 -3.012
C 0.056 2.089 -2.117
O 2.227 -4.615 2.160
H 3.195 -2.898 3.620
C -0.220 4.508 -2.017
H 1.904 -2.938 0.279
C 0.414 3.334 -1.543
N 2.209 -2.705 3.721
C -1.612 -1.620 1.248
C 1.625 0.968 -0.632
C 0.923 -2.559 0.534
C -0.883 -2.402 2.146
H 1.919 -2.619 4.684
H -3.388 -0.509 0.826
C 1.974 2.222 -0.076
C 0.761 -1.470 -1.724
H 0.053 5.458 -1.577
C 0.690 0.905 -1.635
H 2.714 2.251 0.711
C 0.198 -1.785 -0.360
O 0.394 -4.400 3.847
H -1.639 5.351 -3.363
C -1.513 3.204 -3.581

### C=C[C@@H](N/C=C/CC(=O)O)c1ccc(F)cc1, C13H14FNO2

Vibrational wavenumbers, cm⁻¹: 23, 28, 29, 50, 58, 75, 104, 129, 177, 220, 234, 269, 307, 332, 392, 398, 402, 422, 430, 464, 519, 536, 543, 596, 640, 642, 657, 681, 717, 737, 796, 809, 832, 848, 864, 892, 942, 950, 957, 965, 969, 983, 1018, 1033, 1054, 1110, 1126, 1152, 1172, 1172, 1201, 1219, 1248, 1263, 1288, 1301, 1312, 1317, 1320, 1338, 1362, 1367, 1421, 1448, 1459, 1460, 1505, 1549, 1646, 1657, 1692, 1730, 1820, 2978, 3027, 3091, 3144, 3156, 3160, 3176, 3197, 3202, 3215, 3216, 3240, 3595, 3774
Zero-point energy: 6.729 eV
Entropy at 298.15 K (vibrations below 60 cm^-1 counted as 60): 549.5 J/(mol K)
Rotational constants (GHz): 0.527, 0.263, 0.206

31
C13H14FNO2
C -0.245 1.608 0.817
O 0.717 5.121 1.347
H -0.726 3.217 2.160
N -1.844 -0.184 0.385
C 0.344 -1.948 0.940
H -2.912 -2.373 -3.204
C 0.110 2.851 1.563
C -2.319 -1.608 -2.724
C 1.300 -1.351 -1.181
H -2.208 -2.596 -0.872
C 0.566 3.967 0.659
H -0.852 0.106 -1.449
H 1.210 -0.873 -2.148
H -2.838 -0.217 0.231
H 1.652 -3.041 2.272
C 0.217 -1.337 -0.305
H 1.034 5.773 0.710
C -1.429 1.007 0.976
H 3.346 -1.977 -1.496
H -2.164 1.430 1.651
C -1.933 -1.724 -1.455
H -2.041 -0.746 -3.316
C 2.497 -1.964 -0.830
H 0.931 2.682 2.267
H -0.489 -1.921 1.627
C 1.534 -2.567 1.308
C 2.587 -2.563 0.413
F 3.741 -3.156 0.764
O 0.800 3.882 -0.517
H 0.504 1.203 0.151
C -1.090 -0.703 -0.745

### COc1ccc(/C=C/SC)cc1, C10H12OS

Vibrational wavenumbers, cm⁻¹: 30, 52, 84, 99, 117, 171, 174, 225, 248, 272, 295, 389, 421, 429, 458, 527, 565, 647, 725, 734, 769, 807, 826, 847, 851, 875, 946, 967, 976, 978, 999, 1029, 1083, 1129, 1183, 1196, 1213, 1222, 1264, 1291, 1318, 1339, 1348, 1358, 1452, 1476, 1480, 1491, 1506, 1518, 1552, 1617, 1652, 1662, 3022, 3047, 3090, 3137, 3146, 3150, 3154, 3158, 3177, 3187, 3207, 3220
Zero-point energy: 5.305 eV
Entropy at 298.15 K (vibrations below 60 cm^-1 counted as 60): 467.6 J/(mol K)
Rotational constants (GHz): 3.499, 0.266, 0.253

24
C10H12OS
C 0.413 -0.200 -0.301
H -2.399 1.694 -0.662
H -0.882 -2.641 -0.557
H 0.141 -6.302 -0.065
H -0.033 -5.045 1.175
C 0.803 2.120 0.334
C -0.231 4.692 0.660
C 0.938 -1.559 -0.436
H -1.589 -0.608 -0.992
C -0.154 -5.272 0.119
C 0.202 -2.672 -0.571
H 0.602 4.867 -0.022
H 0.156 4.456 1.652
O -1.075 3.662 0.182
S 0.920 -4.233 -0.890
C 1.253 0.813 0.153
H 2.286 0.580 0.379
C -1.378 1.429 -0.426
H 2.018 -1.659 -0.409
H -1.193 -5.145 -0.176
C -0.523 2.428 0.048
H -0.848 5.583 0.714
C -0.915 0.141 -0.600
H 1.488 2.872 0.692